# Computed bonds broken and formed (gas phase, 298.15 K, bond dissociation enthalpies in kJ/mol, ±2 kJ/mol)

[C-]#[N+]CC1CCC1 + OO -> OC1CCC1 + [C-]#[N+]CO: ΔH -208 kJ/mol
  broken: C-C in [C-]#[N+]CC1CCC1 362, O-O in OO 210
  formed: C-O in OC1CCC1 409, C-O in [C-]#[N+]CO 371

NC(=O)CC(=O)NCF + Cl -> FCCl + NC(=O)CC(N)=O: ΔH 29 kJ/mol
  broken: C-N in NC(=O)CC(=O)NCF 431, Cl-H in Cl 431
  formed: C-Cl in FCCl 355, N-H in NC(=O)CC(N)=O 478

CN(C)CC(N)(O)Cl + S -> CN(C)CS + NC(O)Cl: ΔH 29 kJ/mol
  broken: C-C in CN(C)CC(N)(O)Cl 331, S-H in S 380
  formed: C-S in CN(C)CS 287, C-H in NC(O)Cl 395